Calculated electron affinities of radicals (isolated molecules, 298.15 K, from a machine-learned potential, ±0.5 kcal/mol)

radical	anion	electron affinity (kcal/mol)
[C]#Cc1ccc(OC)s1	[C-]#Cc1ccc(OC)s1	65.6
C=C(C)c1ccc(C([O])=O)s1	C=C(C)c1ccc(C(=O)[O-])s1	87.6
C=C(C)c1ccc(C([NH])=O)s1	C=C(C)c1ccc(C([NH-])=O)s1	72.9
[CH2]C(=O)c1ccc(C=C)s1	C=Cc1ccc(C([CH2-])=O)s1	51.6
C=Cc1ccc([CH]C(=O)O)s1	C=Cc1ccc([CH-]C(=O)O)s1	47.4
C=Cc1ccc(CC([O])=O)s1	C=Cc1ccc(CC(=O)[O-])s1	86.6